# Isomers, computed (isolated molecules, 298.15 K)

## C9H12O4 (±1 kJ/mol)

isomer	relative enthalpy (kJ/mol)
COC(=O)/C(=C\CC(=O)O)C1CC1	0
COC(=O)/C(=C/CC(=O)O)C1CC1	7

## C9H15NOSi (±2 kJ/mol)

isomer	relative enthalpy (kJ/mol)
CC(=O)c1ccc([Si](C)(C)C)[nH]1	0
C[Si](C)(C)c1cccnc1CO	40
C[Si](C)(C)c1ccc([C@@H]2CO2)[nH]1	145
C=C(C)c1cc([Si](C)(C)C)no1	183

## C13H12O (±3 kJ/mol)

isomer	relative enthalpy (kJ/mol)
c1ccc([C@@H]2C[C@@H]2c2ccco2)cc1	0
C=C(/C=C/C#CC)Oc1ccccc1	131
C#CC/C=C/C(=C)Oc1ccccc1	159
C#C/C=C(\Oc1ccccc1)C1CC1	186
C#C[C@@H]1C[C@@H]1/C=C\Oc1ccccc1	201
CC#CCC#Cc1ccc(OC)cc1	217

## C17H26N2O (±1.3 kJ/mol)

isomer	relative enthalpy (kJ/mol)
CN(c1ccccn1)[C@@H]1CCCCC[C@H]2OCCC[C@H]12	0
CN(c1ccccn1)[C@@H]1CCCCC[C@H]2OCCC[C@@H]12	5
CN(c1ccccn1)[C@@H]1CCCCC[C@@H]2OCCC[C@H]21	7
CN(c1ccccn1)[C@@H]1CCCCC[C@@H]2OCCC[C@@H]21	23

## C14H9F3N4OS (±4 kJ/mol)

isomer	relative enthalpy (kJ/mol)
O=C(Nc1ccc2cnccc2c1)Nc1scnc1C(F)(F)F	0
O=C(Nc1cc2ccccc2cn1)n1ccnc1SC(F)(F)F	29

## C7H16N2O2S (±0.9 kJ/mol)

isomer	relative enthalpy (kJ/mol)
CN(C)CN(C)/C=C/S(C)(=O)=O	0
CN(C)CN(C)/C=C\S(C)(=O)=O	30

## C14H24N6S (±1.3 kJ/mol)

isomer	relative enthalpy (kJ/mol)
CCN1CSC[C@@H]2CCC[C@]21NC[C@@H]1CNc2[nH]nnc21	0
CCN1CSC[C@@H]2CCC[C@@]21NC[C@@H]1CNc2[nH]nnc21	1
CCN1CSC[C@@H]2CCC[C@]21NC[C@H]1CNc2[nH]nnc21	9
CCN1CSC[C@@H]2CCC[C@@]21NC[C@H]1CNc2[nH]nnc21	11

## C7H10F4N6O2 (±1.2 kJ/mol)

isomer	relative enthalpy (kJ/mol)
NN[C@@H](Oc1nn[nH]n1)[C@@H]1[C@H](F)[C@H]1COC(F)(F)F	0
NN[C@@H](Oc1nn[nH]n1)[C@@H]1[C@@H](F)[C@H]1COC(F)(F)F	1
NN[C@@H](Oc1nn[nH]n1)[C@@H]1[C@@H](F)[C@@H]1COC(F)(F)F	2
NN[C@@H](Oc1nn[nH]n1)[C@@H]1[C@H](F)[C@@H]1COC(F)(F)F	9